One bond to hydrogen stretched or pressed: calculated positions (Å) and forces (meV/Å, ±9); atoms in the order of the SMILES, hydrogens last

| molecule | bond | relaxed length (Å) | length (Å) | force on H, away from its neighbour (meV/Å) | energy above the relaxed shape (meV) |
| --- | --- | --- | --- | --- | --- |
| N#CCC[C@@H](N=O)c1ccc(Cl)cc1 | C4–H18 | 1.089 | 1.308 | -3935 | 525 |
| C=C/C=C/N(C)Cc1ccc([N+](=O)[O-])cc1 | C1–H17 | 1.082 | 1.299 | -4163 | 554 |

N#CCC[C@@H](N=O)c1ccc(Cl)cc1

23
positions, forces
N 1.476 2.577 -2.257 25 4 -14
C 0.466 2.319 -1.758 -29 6 17
C -0.778 1.963 -1.073 46 165 64
C -0.605 1.938 0.448 628 3096 1078
C 0.527 1.020 0.877 24 204 56
N 0.729 0.975 2.371 -3 13 17
O -0.132 1.536 2.999 11 -29 15
C 0.353 -0.408 0.426 -41 8 1
C 1.202 -0.962 -0.528 -2 2 -8
C 1.020 -2.268 -0.968 3 16 0
C -0.018 -3.021 -0.437 -22 -4 23
Cl -0.252 -4.648 -0.974 2 5 0
C -0.872 -2.492 0.523 33 12 -24
C -0.682 -1.185 0.949 3 7 -4
H -1.087 0.983 -1.437 -5 -26 36
H -1.548 2.678 -1.354 8 -3 -2
H -1.541 1.604 0.896 28 189 71
H -0.376 3.146 0.893 -694 -3639 -1327
H 1.486 1.386 0.503 3 -5 -8
H 2.006 -0.367 -0.941 -1 -1 1
H 1.672 -2.699 -1.712 5 -3 -5
H -1.667 -3.098 0.930 -18 -18 7
H -1.342 -0.772 1.701 -3 -1 6

C=C/C=C/N(C)Cc1ccc([N+](=O)[O-])cc1

30
positions, forces
C 0.542 3.652 -3.519 -1161 -2169 -2738
C 1.001 3.114 -2.380 -102 -242 -220
C 1.074 1.693 -2.110 24 -2 51
C 1.548 1.222 -0.938 3 5 16
N 1.746 -0.098 -0.595 -4 30 -30
C 1.312 -1.112 -1.528 12 -36 30
C 1.683 -0.453 0.807 7 -26 21
C 0.297 -0.812 1.300 7 -26 7
C -0.809 -0.037 0.944 -12 9 5
C -2.080 -0.370 1.389 -26 -6 0
C -2.228 -1.490 2.195 13 1 -7
N -3.571 -1.855 2.662 -4 -30 29
O -3.675 -2.857 3.356 -1 27 -15
O -4.502 -1.137 2.330 -1 5 -4
C -1.154 -2.281 2.566 10 11 0
C 0.110 -1.933 2.108 5 6 -11
H 0.126 2.903 -4.495 1334 2393 3134
H 0.507 4.721 -3.659 -77 -59 -179
H 1.343 3.775 -1.590 -10 49 -33
H 0.740 1.016 -2.885 -3 20 -21
H 1.852 1.923 -0.168 -1 -1 1
H 1.791 -0.948 -2.491 5 1 -13
H 1.613 -2.088 -1.150 -4 21 -16
H 0.226 -1.114 -1.674 -11 6 1
H 2.073 0.389 1.381 0 9 5
H 2.348 -1.300 0.985 -5 6 -1
H -0.679 0.826 0.305 1 0 -9
H -2.946 0.214 1.122 11 -5 5
H -1.317 -3.146 3.190 -1 -1 0
H 0.961 -2.544 2.378 -9 4 -4